Electron affinities of radicals (calculated, isolated molecules, 298.15 K, from a machine-learned potential, ±0.5 kcal/mol)

| radical | anion | electron affinity (kcal/mol) |
| --- | --- | --- |
| [NH]C=Cc1cccs1 | [NH-]C=Cc1cccs1 | 36.8 |